**Computed bonds broken and formed (gas phase, 298.15 K, bond dissociation enthalpies in kJ/mol, from a machine-learned potential, ±2 kJ/mol)**

O=C1OC(Br)CC1CO + CCl (chloromethane) → C (methane) + O=C1OC(Br)C(Cl)C1CO
Broken: H-C in O=C1OC(Br)CC1CO 411.8, C-Cl in CCl (chloromethane) 349.7
Formed: H-C in C (methane) 438.0, C-Cl in O=C1OC(Br)C(Cl)C1CO 334.3
ΔH = 761.5 - 772.3 = -10.8 kJ/mol

FC(F)(F)c1ncc(Cl)cn1 + [H][H] (hydrogen) → F (hydrogen fluoride) + FC(F)c1ncc(Cl)cn1
Broken: F-C in FC(F)(F)c1ncc(Cl)cn1 489.3, H-H in [H][H] (hydrogen) 435.4
Formed: F-H in F (hydrogen fluoride) 570.3, C-H in FC(F)c1ncc(Cl)cn1 393.0
ΔH = 924.7 - 963.3 = -38.6 kJ/mol

Clc1ccnnc1 + CCl (chloromethane) → C (methane) + Clc1cnncc1Cl
Broken: H-C in Clc1ccnnc1 473.8, C-Cl in CCl (chloromethane) 349.7
Formed: H-C in C (methane) 438.0, C-Cl in Clc1cnncc1Cl 396.6
ΔH = 823.5 - 834.6 = -11.1 kJ/mol

CCCNS(=O)(=O)CNC(C)=O + CCl (chloromethane) → CNS(=O)(=O)CNC(C)=O + CCCCl
Broken: N-C in CCCNS(=O)(=O)CNC(C)=O 381.5, C-Cl in CCl (chloromethane) 349.7
Formed: N-C in CNS(=O)(=O)CNC(C)=O 375.3, C-Cl in CCCCl 356.2
ΔH = 731.2 - 731.5 = -0.3 kJ/mol